Conformers, calculated (gas phase, atoms numbered as in the SMILES, hydrogens last, ±0.1 kcal/mol):

**NNC(=S)NS**

conformer	shape	energy above the lowest (kcal/mol)
1	H7-N1-N2-C3 -66°; N1-N2-C3-S4 5°; N2-C3-N5-S6 0°; C3-N5-S6-H11 -86°	0.00
2	H7-N1-N2-C3 81°; N1-N2-C3-S4 -7°; N2-C3-N5-S6 -177°; C3-N5-S6-H11 -66°	4.63
3	H7-N1-N2-C3 -120°; N1-N2-C3-S4 -180°; N2-C3-N5-S6 -180°; C3-N5-S6-H11 0°	4.95

**C[S@](=O)C[C@@H](F)C(F)(F)F**

conformer	shape	energy above the lowest (kcal/mol)
1	C1-S2-C4-C5 170°; S2-C4-C5-F6 70°; C4-C5-C7-F8 -177°	0.00
2	C1-S2-C4-C5 -83°; S2-C4-C5-F6 71°; C4-C5-C7-F8 63°	1.48
3	C1-S2-C4-C5 76°; S2-C4-C5-F6 117°; C4-C5-C7-F8 180°	2.19
4	C1-S2-C4-C5 -104°; S2-C4-C5-F6 -55°; C4-C5-C7-F8 57°	4.02

**Clc1ccc(CCCC2CC2)cc1**

conformer	shape	energy above the lowest (kcal/mol)
1	C4-C5-C6-C7 -69°; C5-C6-C7-C8 -62°; C6-C7-C8-C9 179°; C7-C8-C9-C10 -82°	0.00
2	C4-C5-C6-C7 -106°; C5-C6-C7-C8 63°; C6-C7-C8-C9 177°; C7-C8-C9-C10 -82°	0.21
3	C4-C5-C6-C7 -88°; C5-C6-C7-C8 -179°; C6-C7-C8-C9 178°; C7-C8-C9-C10 154°	0.21
4	C4-C5-C6-C7 106°; C5-C6-C7-C8 -61°; C6-C7-C8-C9 -63°; C7-C8-C9-C10 -78°	0.35
5	C4-C5-C6-C7 -87°; C5-C6-C7-C8 -177°; C6-C7-C8-C9 -65°; C7-C8-C9-C10 -79°	0.50

**C=CC[C@H](N)COC**

conformer	shape	energy above the lowest (kcal/mol)
1	C1-C2-C3-C4 112°; C2-C3-C4-N5 -63°; C3-C4-N5-H15 48°; C3-C4-C6-O7 63°; C4-C6-O7-C8 176°	0.00
2	C1-C2-C3-C4 125°; C2-C3-C4-N5 64°; C3-C4-N5-H15 -175°; C3-C4-C6-O7 -175°; C4-C6-O7-C8 -176°	0.28
3	C1-C2-C3-C4 -107°; C2-C3-C4-N5 64°; C3-C4-N5-H15 -56°; C3-C4-C6-O7 -175°; C4-C6-O7-C8 -178°	0.61
4	C1-C2-C3-C4 -117°; C2-C3-C4-N5 -173°; C3-C4-N5-H15 -70°; C3-C4-C6-O7 62°; C4-C6-O7-C8 -179°	0.62
5	C1-C2-C3-C4 -124°; C2-C3-C4-N5 -64°; C3-C4-N5-H15 -62°; C3-C4-C6-O7 -179°; C4-C6-O7-C8 -179°	0.72

**CC#CC/N=C(\CC(F)F)OC**

conformer	shape	energy above the lowest (kcal/mol)
1	C3-C4-N5-C6 -75°; N5-C6-C7-C8 -109°; C6-C7-C8-F9 -179°; N5-C6-O11-C12 1°	0.00
2	C3-C4-N5-C6 -75°; N5-C6-C7-C8 -109°; C6-C7-C8-F9 -179°; N5-C6-O11-C12 0°	0.00
3	C3-C4-N5-C6 68°; N5-C6-C7-C8 -101°; C6-C7-C8-F9 -72°; N5-C6-O11-C12 2°	0.93
4	C3-C4-N5-C6 -76°; N5-C6-C7-C8 -95°; C6-C7-C8-F9 61°; N5-C6-O11-C12 2°	1.70
5	C3-C4-N5-C6 -176°; N5-C6-C7-C8 104°; C6-C7-C8-F9 178°; N5-C6-O11-C12 -1°	1.73

**CCC(=O)N(C)CF**

conformer	shape	energy above the lowest (kcal/mol)
1	C1-C2-C3-O4 0°; C2-C3-N5-C6 174°; C3-N5-C7-F8 81°	0.00
2	C1-C2-C3-O4 -94°; C2-C3-N5-C6 -176°; C3-N5-C7-F8 -88°	1.01
3	C1-C2-C3-O4 -94°; C2-C3-N5-C6 176°; C3-N5-C7-F8 83°	1.12
4	C1-C2-C3-O4 -8°; C2-C3-N5-C6 4°; C3-N5-C7-F8 -102°	1.49